**Geometry, computed (isolated molecules, Å, at the energy minimum)**

31
C8H13ClN8O
H -0.948 2.824 1.989
H 1.235 0.352 -0.612
C -0.192 -1.847 1.953
O -1.671 2.295 1.631
H 0.481 -3.553 2.708
N -0.756 1.155 -3.146
H -0.795 -1.182 -1.059
H 2.233 1.372 -2.664
N 0.162 -3.163 1.838
C 0.885 -3.588 0.654
H 1.270 2.823 -2.422
N -0.456 -1.276 3.118
C -0.748 0.111 1.413
H 1.110 -4.646 0.752
C 1.761 1.997 -1.910
N -1.669 0.271 -3.634
H 2.530 2.389 -1.250
C -1.111 1.388 0.707
H 1.817 -3.038 0.502
C 0.743 1.182 -1.120
Cl 1.264 2.576 1.161
H -1.138 0.656 3.398
N -0.815 -0.022 2.732
H -0.334 2.949 -0.510
N -1.757 -0.769 -2.873
N -0.353 -1.036 0.867
H -1.891 1.167 -0.025
C -0.283 0.608 -2.047
N -0.886 -0.575 -1.872
H 0.260 -3.459 -0.226
C 0.050 2.037 -0.055
SMILES: CNc1n[nH]c([C@@H](O)[C@@H](Cl)[C@H](C)c2nnn[nH]2)n1

20
C7H9NO3
C 1.012 -0.577 1.076
C 1.897 0.068 2.133
H 0.322 -1.232 1.619
C -1.705 1.252 -0.973
C -0.989 0.254 -0.163
H 1.075 -0.913 -1.501
H 2.557 -0.628 2.668
O 2.633 -2.321 0.850
H 0.771 1.366 0.067
O -2.397 0.728 -2.119
C 1.890 -1.550 0.274
H 2.288 -2.150 -1.617
C 0.255 0.438 0.282
H -1.178 2.180 -1.161
H -3.679 2.190 -1.262
H -1.525 -0.666 0.048
H -3.725 0.529 -0.474
C -3.167 1.262 -1.043
O 1.884 1.250 2.366
N 1.782 -1.478 -1.070
SMILES: NC(=O)[C@@H](C=O)/C=C/[C@@H]1CO1

20
C7H9NO3
H 1.144 -1.566 -2.343
C -0.040 -0.313 0.014
O -3.632 0.006 -0.309
C 2.272 0.566 0.224
O 2.363 1.776 0.289
H -1.244 1.007 -1.099
H 3.681 0.111 1.590
H 1.070 0.664 -1.511
C 1.251 -0.067 -0.725
N 2.966 -0.290 1.010
C -2.430 0.067 0.473
H -2.379 -0.671 1.264
C -1.189 0.297 -0.282
H -3.276 2.063 0.082
C -3.451 1.113 0.572
O 2.341 -2.229 -0.878
H 3.024 -1.258 0.737
H -4.107 1.131 1.431
H 0.006 -1.024 0.832
C 1.628 -1.385 -1.370
SMILES: NC(=O)[C@@H](C=O)/C=C/[C@H]1CO1

15
C7H7N
C 0.049 0.979 2.279
H -0.128 1.922 2.775
H 0.236 -1.428 -1.610
H 0.251 1.837 0.382
C -0.080 -0.552 -1.057
C 1.412 -1.246 0.716
H 1.602 -2.162 0.176
H 1.932 -1.090 1.650
C -1.029 0.241 -1.584
H 0.028 0.081 2.881
N -2.098 -0.257 -3.885
C -1.615 -0.041 -2.854
C 0.274 0.924 0.965
H -1.395 1.115 -1.065
C 0.562 -0.323 0.233
SMILES: C=CC(=C)/C=C/C#N

21
C9H11N
H -1.599 0.794 -0.388
H 0.630 2.227 -0.012
H -3.106 0.870 0.315
C 0.787 -1.061 -2.227
H 0.576 -3.261 0.334
H 0.575 -1.155 1.624
C 0.639 -2.313 -0.182
C 0.757 1.396 0.689
C -1.592 1.404 1.552
C 0.647 -1.129 0.545
H 0.855 1.074 -2.009
H -2.293 1.513 2.368
H 1.750 1.516 1.126
C 0.732 0.105 -0.102
C 0.710 -2.283 -1.573
C -0.275 1.488 1.781
N -2.177 1.254 0.299
C 0.798 0.123 -1.494
H 0.837 -1.024 -3.307
H 0.048 1.666 2.795
H 0.701 -3.204 -2.138
SMILES: N/C=C\Cc1ccccc1

19
C8H7NO3
H 0.859 0.486 2.414
C 1.013 1.629 0.646
C 0.674 1.287 -1.656
N 0.359 1.871 -0.574
C 1.727 0.230 -1.782
O 0.181 -1.211 0.365
C -0.575 -0.276 1.013
H -0.531 1.527 2.096
O 1.922 -0.326 -2.836
H -2.708 -0.002 1.291
H 2.296 -0.011 -0.874
C 0.179 0.837 1.639
C -0.686 -2.115 -0.177
H 0.148 1.541 -2.572
H -2.846 -2.314 -0.185
H -0.238 -2.924 -0.723
O 2.081 2.119 0.917
C -1.963 -1.777 0.112
C -1.891 -0.573 0.887
SMILES: O=C/C=N\C(=O)Cc1ccco1